# Bonds broken and formed, computed (gas phase, 298.15 K, bond dissociation enthalpies in kJ/mol, ±2 kJ/mol)

NC1CCCC1C=O + CCl -> C + NC1(Cl)CCCC1C=O: ΔH -53.1 kJ/mol
  broken: H-C in NC1CCCC1C=O 369.0, C-Cl in CCl 349.7
  formed: H-C in C 438.0, C-Cl in NC1(Cl)CCCC1C=O 333.8